**Enthalpies of isomers (calculated, gas phase, 298.15 K, machine-learned potential, ±0.3 kcal/mol)**

C10H8F3N5O3S:

isomer                                      ΔH relative to the lowest isomer listed (kcal/mol)
O=S(=O)(N/C=C/c1[nH]cnc1OC(F)(F)F)c1cccnn1  4.6
O=S(=O)(N/C=C\c1[nH]cnc1OC(F)(F)F)c1cccnn1  0.0

C14H13F3N2O:

isomer                                       ΔH relative to the lowest isomer listed (kcal/mol)
FC(F)(F)O[C@@H]1CC[C@@H](C#Cc2ncnc3c2CC3)C1  0.0
FC(F)(F)O[C@@H]1CC[C@H](C#Cc2ncnc3c2CC3)C1   0.3

C11H11BrO:

isomer                           ΔH relative to the lowest isomer listed (kcal/mol)
O=C1[C@@H](Br)CC[C@@H]1c1ccccc1  1.1
O=C1[C@H](Br)CC[C@@H]1c1ccccc1   0.0

C19H28N4O:

isomer                                           ΔH relative to the lowest isomer listed (kcal/mol)
C[C@@H](c1ccnc(CNCCO)c1)[C@@H]1CCCc2nc[nH]c2CC1  0.0
C[C@@H](c1ccnc(CNCCO)c1)[C@H]1CCCc2nc[nH]c2CC1   5.7